**Bond lengths and angles, computed (gas phase, atoms numbered as in the SMILES, hydrogens last)**

COC(=O)[C@@H](C)O[C@@]1(Oc2cc[nH]c2)CNC[C@H]2NCN[C@H]2SC1:

bond     length (Å)
C1-O2    1.433
O2-C3    1.342
C3=O4    1.203
C3-C5    1.524
C5-C6    1.520
C5-O7    1.410
O7-C8    1.417
C8-O9    1.419
O9-C10   1.372
C10:C11  1.422
C11:C12  1.375
C12:N13  1.365
N13:C14  1.372
C8-C15   1.526
C15-N16  1.450
N16-C17  1.456
C17-C18  1.525
C18-N19  1.455
N19-C20  1.453
C20-N21  1.474
N21-C22  1.464
C22-S23  1.816
S23-C24  1.810
C24-C8   1.522
C14:C10  1.372
C22-C18  1.566

angle       value (degrees)
C1-O2-C3    114.6
O2-C3-O4    123.8
O2-C3-C5    109.9
O4-C3-C5    126.3
C3-C5-C6    108.6
C3-C5-O7    111.6
C6-C5-O7    107.5
C5-O7-C8    116.7
O7-C8-O9    110.6
O7-C8-C15   105.2
O7-C8-C24   111.5
O9-C8-C15   112.3
O9-C8-C24   104.3
C15-C8-C24  113.2

COC(=O)[C@@H](C)O[C@@H]1C[C@@H](CCO)S[C@H](Sc2ccns2)C1:

bond     length (Å)
C1-O2    1.433
O2-C3    1.341
C3=O4    1.203
C3-C5    1.526
C5-C6    1.518
C5-O7    1.400
O7-C8    1.424
C8-C9    1.515
C9-C10   1.525
C10-C11  1.530
C11-C12  1.518
C12-O13  1.422
C10-S14  1.823
S14-C15  1.813
C15-S16  1.820
S16-C17  1.749
C17:C18  1.375
C18:C19  1.413
C19:N20  1.324
N20:S21  1.639
C15-C22  1.520
C22-C8   1.524
S21:C17  1.709

angle       value (degrees)
C1-O2-C3    114.5
O2-C3-O4    123.9
O2-C3-C5    110.4
O4-C3-C5    125.6
C3-C5-C6    110.6
C3-C5-O7    110.6
C6-C5-O7    107.7
C5-O7-C8    114.6
O7-C8-C9    106.8
O7-C8-C22   109.3
C9-C8-C22   112.4
C8-C9-C10   113.4
C9-C10-C11  113.1
C9-C10-S14  111.5

COC(=O)[C@@H](C)O[C@@H]1C[C@H](CCO)S[C@H](Sc2ccns2)C1:

bond     length (Å)
C1-O2    1.433
O2-C3    1.342
C3=O4    1.202
C3-C5    1.526
C5-C6    1.518
C5-O7    1.400
O7-C8    1.423
C8-C9    1.514
C9-C10   1.521
C10-C11  1.523
C11-C12  1.514
C12-O13  1.421
C10-S14  1.824
S14-C15  1.811
C15-S16  1.815
S16-C17  1.749
C17:C18  1.375
C18:C19  1.414
C19:N20  1.320
N20:S21  1.644
C15-C22  1.519
C22-C8   1.523
S21:C17  1.715

angle       value (degrees)
C1-O2-C3    114.4
O2-C3-O4    124.0
O2-C3-C5    110.4
O4-C3-C5    125.6
C3-C5-C6    110.4
C3-C5-O7    110.7
C6-C5-O7    107.7
C5-O7-C8    114.5
O7-C8-C9    107.1
O7-C8-C22   109.4
C9-C8-C22   112.7
C8-C9-C10   112.8
C9-C10-C11  111.1
C9-C10-S14  111.9

COC(=O)[C@@H](C)O[C@@H]1C[C@@]2(C)NCO[C@H]3CC[C@H](Cl)S[C@]312:

bond      length (Å)
C1-O2     1.434
O2-C3     1.341
C3=O4     1.204
C3-C5     1.530
C5-C6     1.518
C5-O7     1.412
O7-C8     1.408
C8-C9     1.546
C9-C10    1.545
C10-C11   1.512
C10-N12   1.451
N12-C13   1.441
C13-O14   1.432
O14-C15   1.418
C15-C16   1.514
C16-C17   1.527
C17-C18   1.516
C18-Cl19  1.785
C18-S20   1.811
S20-C21   1.799
C21-C8    1.558
C21-C10   1.579
C21-C15   1.527

angle       value (degrees)
C1-O2-C3    114.4
O2-C3-O4    123.5
O2-C3-C5    112.2
O4-C3-C5    124.2
C3-C5-C6    110.5
C3-C5-O7    112.5
C6-C5-O7    114.4
C5-O7-C8    114.4
O7-C8-C9    116.4
O7-C8-C21   112.6
C9-C8-C21   89.9
C8-C9-C10   91.1
C9-C10-C11  113.6
C9-C10-N12  114.9